# Vibrations, calculated (gas phase, harmonic)

## C1CC[C@H]2C[C@@H]3NCC[C@]23CC1, C11H19N

Vibrational wavenumbers, cm⁻¹: 64, 150, 165, 219, 242, 285, 313, 330, 368, 396, 429, 480, 495, 603, 622, 643, 744, 805, 806, 826, 847, 869, 884, 890, 925, 933, 946, 994, 994, 1007, 1015, 1036, 1064, 1085, 1092, 1102, 1131, 1142, 1164, 1186, 1208, 1218, 1230, 1243, 1253, 1265, 1276, 1285, 1301, 1319, 1332, 1350, 1359, 1378, 1384, 1386, 1393, 1400, 1402, 1459, 1478, 1483, 1488, 1489, 1490, 1500, 1506, 1513, 3006, 3010, 3013, 3014, 3020, 3022, 3023, 3044, 3047, 3054, 3057, 3062, 3064, 3069, 3084, 3088, 3114, 3116, 3507
Zero-point energy: 754.2 kJ/mol
Entropy at 298.15 K (vibrations below 60 cm^-1 counted as 60): 409.3 J/(mol K)
Rotational constants (GHz): 1.735, 0.747, 0.639

## C1CC[C@H]2C[C@H]3NCC[C@H]3CC[C@H]2NC1, C13H24N2

Vibrational wavenumbers, cm⁻¹: 45, 86, 118, 155, 178, 212, 239, 253, 282, 307, 329, 337, 370, 383, 427, 503, 517, 536, 552, 595, 604, 669, 716, 741, 791, 824, 835, 855, 874, 887, 905, 927, 941, 954, 967, 984, 1004, 1011, 1024, 1056, 1060, 1080, 1091, 1112, 1117, 1126, 1137, 1162, 1170, 1179, 1195, 1223, 1229, 1231, 1254, 1256, 1277, 1289, 1301, 1311, 1322, 1330, 1336, 1345, 1349, 1356, 1360, 1372, 1381, 1388, 1390, 1396, 1405, 1408, 1416, 1422, 1469, 1477, 1482, 1487, 1493, 1494, 1496, 1498, 1510, 1512, 1524, 2939, 2973, 3002, 3005, 3011, 3019, 3024, 3026, 3027, 3028, 3035, 3037, 3042, 3059, 3060, 3070, 3071, 3073, 3079, 3081, 3095, 3111, 3473, 3546
Zero-point energy: 957.6 kJ/mol
Entropy at 298.15 K (vibrations below 60 cm^-1 counted as 60): 467.9 J/(mol K)
Rotational constants (GHz): 1.352, 0.351, 0.312